## Computed acidities (isolated molecules, 298.15 K, machine-learned potential, ±0.5 kcal/mol)

### C#Cc1ccc(N)s1

ion formed         atom  deprotonation enthalpy (kcal/mol)
C#Cc1ccc([NH-])s1  N     350.7
[C-]#Cc1ccc(N)s1   C     370.8

### C#Cc1ccc(OC)s1

ion formed         atom  deprotonation enthalpy (kcal/mol)
[C-]#Cc1ccc(OC)s1  C     369.8

### C=Cc1ccc(CO)s1

ion formed         atom  deprotonation enthalpy (kcal/mol)
C=Cc1ccc(C[O-])s1  O     366.0

### CC(=O)Nc1cccs1

ion formed           atom  deprotonation enthalpy (kcal/mol)
CC(=O)[N-]c1cccs1    N     341.2
[CH2-]C(=O)Nc1cccs1  C     364.7

### CC(=O)Oc1cccs1

ion formed           atom  deprotonation enthalpy (kcal/mol)
[CH2-]C(=O)Oc1cccs1  C     359.2

### CC(=O)c1ccc(O)s1

ion formed             atom  deprotonation enthalpy (kcal/mol)
CC(=O)c1ccc([O-])s1    O     323.3
[CH2-]C(=O)c1ccc(O)s1  C     361.6

### CC(=O)c1ccc(S)s1

ion formed             atom  deprotonation enthalpy (kcal/mol)
CC(=O)c1ccc([S-])s1    S     324.2
[CH2-]C(=O)c1ccc(S)s1  C     356.8

### CC(C)c1ccc(N)s1

ion formed           atom  deprotonation enthalpy (kcal/mol)
CC(C)c1ccc([NH-])s1  N     361.2

### CC(C)c1ccc(O)s1

ion formed          atom  deprotonation enthalpy (kcal/mol)
CC(C)c1ccc([O-])s1  O     337.8